**Calculated conformers (isolated molecules, atoms numbered as in the SMILES, hydrogens last, ±0.4 kJ/mol)**

CC(C)/C=C\C=N\c1ccncc1

{"conformer": "1", "shape": "C1-C2-C4-C5 116°; C4-C5-C6-N7 -179°; C6-N7-C8-C9 48°", "energy_above_the_lowest_kj_per_mol": 0.00}
{"conformer": "2", "shape": "C1-C2-C4-C5 148°; C4-C5-C6-N7 13°; C6-N7-C8-C9 133°", "energy_above_the_lowest_kj_per_mol": 9.00}
{"conformer": "3", "shape": "C1-C2-C4-C5 -65°; C4-C5-C6-N7 -178°; C6-N7-C8-C9 48°", "energy_above_the_lowest_kj_per_mol": 12.97}
{"conformer": "4", "shape": "C1-C2-C4-C5 8°; C4-C5-C6-N7 -180°; C6-N7-C8-C9 48°", "energy_above_the_lowest_kj_per_mol": 13.82}

CC(C)/N=C/C=C/C(F)F

{"conformer": "1", "shape": "C1-C2-N4-C5 120°; N4-C5-C6-C7 -179°; C6-C7-C8-F9 123°", "energy_above_the_lowest_kj_per_mol": 0.00}
{"conformer": "2", "shape": "C1-C2-N4-C5 -119°; N4-C5-C6-C7 180°; C6-C7-C8-F9 -9°", "energy_above_the_lowest_kj_per_mol": 3.22}
{"conformer": "3", "shape": "C1-C2-N4-C5 120°; N4-C5-C6-C7 1°; C6-C7-C8-F9 122°", "energy_above_the_lowest_kj_per_mol": 10.66}
{"conformer": "4", "shape": "C1-C2-N4-C5 63°; N4-C5-C6-C7 180°; C6-C7-C8-F9 -121°", "energy_above_the_lowest_kj_per_mol": 12.90}
{"conformer": "5", "shape": "C1-C2-N4-C5 63°; N4-C5-C6-C7 179°; C6-C7-C8-F9 -7°", "energy_above_the_lowest_kj_per_mol": 16.36}

CC(C)/N=C/C=C/CC#N

{"conformer": "1", "shape": "C1-C2-N4-C5 119°; N4-C5-C6-C7 179°; C6-C7-C8-C9 1°", "energy_above_the_lowest_kj_per_mol": 0.00}
{"conformer": "2", "shape": "C1-C2-N4-C5 121°; N4-C5-C6-C7 180°; C6-C7-C8-C9 -125°", "energy_above_the_lowest_kj_per_mol": 1.33}
{"conformer": "3", "shape": "C1-C2-N4-C5 119°; N4-C5-C6-C7 -3°; C6-C7-C8-C9 0°", "energy_above_the_lowest_kj_per_mol": 6.62}
{"conformer": "4", "shape": "C1-C2-N4-C5 64°; N4-C5-C6-C7 180°; C6-C7-C8-C9 0°", "energy_above_the_lowest_kj_per_mol": 13.28}
{"conformer": "5", "shape": "C1-C2-N4-C5 -63°; N4-C5-C6-C7 -180°; C6-C7-C8-C9 -124°", "energy_above_the_lowest_kj_per_mol": 14.34}

CC(C)/N=C/C=C\CC#N

{"conformer": "1", "shape": "C1-C2-N4-C5 118°; N4-C5-C6-C7 -14°; C6-C7-C8-C9 -161°", "energy_above_the_lowest_kj_per_mol": 0.00}
{"conformer": "2", "shape": "C1-C2-N4-C5 117°; N4-C5-C6-C7 -18°; C6-C7-C8-C9 -153°", "energy_above_the_lowest_kj_per_mol": 0.22}
{"conformer": "3", "shape": "C1-C2-N4-C5 119°; N4-C5-C6-C7 -179°; C6-C7-C8-C9 -119°", "energy_above_the_lowest_kj_per_mol": 0.59}

CC(C)/N=C\C=C/CC#N

{"conformer": "1", "shape": "C1-C2-N4-C5 -148°; N4-C5-C6-C7 178°; C6-C7-C8-C9 126°", "energy_above_the_lowest_kj_per_mol": 0.00}
{"conformer": "2", "shape": "C1-C2-N4-C5 144°; N4-C5-C6-C7 -170°; C6-C7-C8-C9 -132°", "energy_above_the_lowest_kj_per_mol": 0.14}
{"conformer": "3", "shape": "C1-C2-N4-C5 -130°; N4-C5-C6-C7 66°; C6-C7-C8-C9 -117°", "energy_above_the_lowest_kj_per_mol": 2.89}
{"conformer": "4", "shape": "C1-C2-N4-C5 132°; N4-C5-C6-C7 -65°; C6-C7-C8-C9 -133°", "energy_above_the_lowest_kj_per_mol": 5.38}

CC(C)/N=C/C=C/CN

{"conformer": "1", "shape": "C1-C2-N4-C5 120°; N4-C5-C6-C7 180°; C6-C7-C8-N9 -1°; C7-C8-N9-H22 -59°", "energy_above_the_lowest_kj_per_mol": 0.00}
{"conformer": "2", "shape": "C1-C2-N4-C5 119°; N4-C5-C6-C7 180°; C6-C7-C8-N9 -126°; C7-C8-N9-H22 67°", "energy_above_the_lowest_kj_per_mol": 0.65}
{"conformer": "3", "shape": "C1-C2-N4-C5 119°; N4-C5-C6-C7 180°; C6-C7-C8-N9 116°; C7-C8-N9-H22 -54°", "energy_above_the_lowest_kj_per_mol": 1.38}
{"conformer": "4", "shape": "C1-C2-N4-C5 119°; N4-C5-C6-C7 -180°; C6-C7-C8-N9 -4°; C7-C8-N9-H22 177°", "energy_above_the_lowest_kj_per_mol": 2.08}